Proton affinities (computed, gas phase, 298.15 K, ±0.02 eV):

COc1cccc(NCC2CC2)c1

| ion formed | atom | proton affinity (eV) |
| --- | --- | --- |
| COc1cccc([NH2+]CC2CC2)c1 | N | 9.760 |
| C[OH+]c1cccc(NCC2CC2)c1 | O | 8.429 |

C=Cc1ccncc1S

| ion formed | atom | proton affinity (eV) |
| --- | --- | --- |
| C=Cc1cc[nH+]cc1S | N | 9.745 |
| C=Cc1ccncc1[SH2+] | S | 8.015 |

CN(C)CC=Cc1cccc(C2CC2)c1

| ion formed | atom | proton affinity (eV) |
| --- | --- | --- |
| C[NH+](C)CC=Cc1cccc(C2CC2)c1 | N | 10.189 |